# Conformers (calculated, gas phase, atoms numbered as in the SMILES, hydrogens last, from a machine-learned potential, ±0.1 kcal/mol)

## C[C@H](c1cnn[nH]1)c1cccc2c(/C=N\O)cccc12

{"conformer": "1", "shape": "C1-C2-C3-C4 -2°; C1-C2-C8-C9 96°; C12-C13-C14-N15 138°; C14-N15-O16-H31 -176°", "delta_e_kcal_per_mol": 0.00}
{"conformer": "2", "shape": "C1-C2-C3-C4 20°; C1-C2-C8-C9 -109°; C12-C13-C14-N15 138°; C14-N15-O16-H31 -177°", "delta_e_kcal_per_mol": 0.04}
{"conformer": "3", "shape": "C1-C2-C3-C4 22°; C1-C2-C8-C9 -109°; C12-C13-C14-N15 -64°; C14-N15-O16-H31 -177°", "delta_e_kcal_per_mol": 0.19}
{"conformer": "4", "shape": "C1-C2-C3-C4 22°; C1-C2-C8-C9 -109°; C12-C13-C14-N15 63°; C14-N15-O16-H31 178°", "delta_e_kcal_per_mol": 0.23}

## CCO[C@]1(C(C)C)CCN[C@H](S(C)(=O)=O)[C@H](SCO)C1

{"conformer": "1", "shape": "C1-C2-O3-C4 -164°; C2-O3-C4-C5 -60°; O3-C4-C5-C6 -57°; N10-C11-S12-C13 52°; C11-C16-S17-C18 53°; hydrogen bond O19-H···O14 1.98 Å", "delta_e_kcal_per_mol": 0.00}
{"conformer": "2", "shape": "C1-C2-O3-C4 -166°; C2-O3-C4-C5 -165°; O3-C4-C5-C6 -164°; N10-C11-S12-C13 60°; C11-C16-S17-C18 -77°; hydrogen bond N10-H···O19 2.14 Å; hydrogen bond O19-H···O15 1.86 Å", "delta_e_kcal_per_mol": 2.30}
{"conformer": "3", "shape": "C1-C2-O3-C4 -164°; C2-O3-C4-C5 -60°; O3-C4-C5-C6 -57°; N10-C11-S12-C13 62°; C11-C16-S17-C18 -102°", "delta_e_kcal_per_mol": 2.85}
{"conformer": "4", "shape": "C1-C2-O3-C4 169°; C2-O3-C4-C5 62°; O3-C4-C5-C6 -86°; N10-C11-S12-C13 161°; C11-C16-S17-C18 157°", "delta_e_kcal_per_mol": 4.02}
{"conformer": "5", "shape": "C1-C2-O3-C4 -74°; C2-O3-C4-C5 -153°; O3-C4-C5-C6 61°; N10-C11-S12-C13 -56°; C11-C16-S17-C18 122°; hydrogen bond O19-H···O15 1.93 Å", "delta_e_kcal_per_mol": 5.88}

## CCO[C@]1(C(C)C)CCN[C@H](S(C)(=O)=O)[C@@H](SCO)C1

{"conformer": "1", "shape": "C1-C2-O3-C4 -178°; C2-O3-C4-C5 106°; O3-C4-C5-C6 -66°; N10-C11-S12-C13 138°; C11-C16-S17-C18 -142°; hydrogen bond O19-H···O15 2.03 Å", "delta_e_kcal_per_mol": 0.00}
{"conformer": "2", "shape": "C1-C2-O3-C4 -171°; C2-O3-C4-C5 -52°; O3-C4-C5-C6 -51°; N10-C11-S12-C13 141°; C11-C16-S17-C18 -121°; hydrogen bond O19-H···O15 1.96 Å", "delta_e_kcal_per_mol": 1.11}
{"conformer": "3", "shape": "C1-C2-O3-C4 -171°; C2-O3-C4-C5 -69°; O3-C4-C5-C6 88°; N10-C11-S12-C13 27°; C11-C16-S17-C18 -89°; hydrogen bond O19-H···O14 1.98 Å", "delta_e_kcal_per_mol": 1.31}
{"conformer": "4", "shape": "C1-C2-O3-C4 -173°; C2-O3-C4-C5 63°; O3-C4-C5-C6 167°; N10-C11-S12-C13 -101°; C11-C16-S17-C18 44°", "delta_e_kcal_per_mol": 2.07}
{"conformer": "5", "shape": "C1-C2-O3-C4 -92°; C2-O3-C4-C5 -33°; O3-C4-C5-C6 82°; N10-C11-S12-C13 138°; C11-C16-S17-C18 -116°; hydrogen bond O19-H···O15 1.88 Å", "delta_e_kcal_per_mol": 4.11}

## C/N=C(/COC)C[Si](C)(C)C

{"conformer": "1", "shape": "N2-C3-C4-O5 -137°; C3-C4-O5-C6 -177°; N2-C3-C7-Si8 89°; C3-C7-Si8-C9 -9°", "delta_e_kcal_per_mol": 0.00}
{"conformer": "2", "shape": "N2-C3-C4-O5 -135°; C3-C4-O5-C6 68°; N2-C3-C7-Si8 -97°; C3-C7-Si8-C9 -58°", "delta_e_kcal_per_mol": 0.14}
{"conformer": "3", "shape": "N2-C3-C4-O5 -150°; C3-C4-O5-C6 -177°; N2-C3-C7-Si8 -100°; C3-C7-Si8-C9 59°", "delta_e_kcal_per_mol": 0.29}
{"conformer": "4", "shape": "N2-C3-C4-O5 -150°; C3-C4-O5-C6 -176°; N2-C3-C7-Si8 -101°; C3-C7-Si8-C9 48°", "delta_e_kcal_per_mol": 0.32}
{"conformer": "5", "shape": "N2-C3-C4-O5 95°; C3-C4-O5-C6 -81°; N2-C3-C7-Si8 -101°; C3-C7-Si8-C9 158°", "delta_e_kcal_per_mol": 0.97}

## C/N=C(\COC)C[Si](C)(C)C

{"conformer": "1", "shape": "N2-C3-C4-O5 -177°; C3-C4-O5-C6 -177°; N2-C3-C7-Si8 -88°; C3-C7-Si8-C9 -45°", "delta_e_kcal_per_mol": 0.00}
{"conformer": "2", "shape": "N2-C3-C4-O5 -67°; C3-C4-O5-C6 179°; N2-C3-C7-Si8 101°; C3-C7-Si8-C9 -167°", "delta_e_kcal_per_mol": 0.78}
{"conformer": "3", "shape": "N2-C3-C4-O5 -164°; C3-C4-O5-C6 80°; N2-C3-C7-Si8 -88°; C3-C7-Si8-C9 -48°", "delta_e_kcal_per_mol": 0.89}
{"conformer": "4", "shape": "N2-C3-C4-O5 66°; C3-C4-O5-C6 -178°; N2-C3-C7-Si8 94°; C3-C7-Si8-C9 174°", "delta_e_kcal_per_mol": 1.81}

## ON[C@]12CCC[C@H]1SCC2

{"conformer": "1", "shape": "H11-O1-N2-C3 -127°; O1-N2-C3-C4 68°", "delta_e_kcal_per_mol": 0.00}
{"conformer": "2", "shape": "H11-O1-N2-C3 127°; O1-N2-C3-C4 -78°", "delta_e_kcal_per_mol": 0.01}
{"conformer": "3", "shape": "H11-O1-N2-C3 -125°; O1-N2-C3-C4 -170°", "delta_e_kcal_per_mol": 0.22}
{"conformer": "4", "shape": "H11-O1-N2-C3 127°; O1-N2-C3-C4 -71°", "delta_e_kcal_per_mol": 0.25}
{"conformer": "5", "shape": "H11-O1-N2-C3 -127°; O1-N2-C3-C4 -176°", "delta_e_kcal_per_mol": 1.61}